# Calculated tautomeric equilibria (gas phase, 298.15 K, from a machine-learned potential, ±0.4 kcal/mol)

| tautomer A | tautomer B | ΔH (A to B) (kcal/mol) | ΔG (A to B) (kcal/mol) |
| --- | --- | --- | --- |
| CC(=O)NC(C)(O)C#N | CC(O)=NC(C)(O)C#N | 12.9 | 13.7 |
| CC(=O)NC(C)(O)C#N | C=C(O)NC(C)(O)C#N | 25.2 | 26.1 |